Bond dissociation enthalpies (computed, gas phase, 298.15 K, ±0.5 kcal/mol)

O=C1OC(CO)CC1O

bond: radicals formed; bond dissociation enthalpy (kcal/mol)
C-C: O=C1O[CH]CC1O + [CH2]O; 88.1
C-O: [CH2]C1CC(O)C(=O)O1 + hydroxyl radical ([OH]); 96.0
C-O: O=C1[CH]CC(CO)O1 + hydroxyl radical ([OH]); 89.3
C-H: O=C1O[C](CO)CC1O + hydrogen atom ([H]); 97.8
C-H: O=C1OC([CH]O)CC1O + hydrogen atom ([H]); 95.7
O-H: [O]CC1CC(O)C(=O)O1 + hydrogen atom ([H]); 107.3
C-H: O=C1OC(CO)[CH]C1O + hydrogen atom ([H]); 101.6
C-H: O=C1OC(CO)C[C]1O + hydrogen atom ([H]); 84.4
O-H: [O]C1CC(CO)OC1=O + hydrogen atom ([H]); 108.3

O=C1OC(CO)CC1S

C-C: O=C1O[CH]CC1S + [CH2]O; 87.8
C-O: [CH2]C1CC(S)C(=O)O1 + hydroxyl radical ([OH]); 95.8
C-S: O=C1[CH]CC(CO)O1 + sulfanyl radical ([SH]); 67.6
C-H: O=C1O[C](CO)CC1S + hydrogen atom ([H]); 98.5
C-H: O=C1OC([CH]O)CC1S + hydrogen atom ([H]); 95.6
O-H: [O]CC1CC(S)C(=O)O1 + hydrogen atom ([H]); 107.2
C-H: O=C1OC(CO)[CH]C1S + hydrogen atom ([H]); 99.1
C-H: O=C1OC(CO)C[C]1S + hydrogen atom ([H]); 83.1
S-H: O=C1OC(CO)CC1[S] + hydrogen atom ([H]); 88.1

O=C1OC(Cl)CC1O

C-Cl: O=C1O[CH]CC1O + chlorine atom ([Cl]); 83.2
C-O: O=C1[CH]CC(Cl)O1 + hydroxyl radical ([OH]); 89.5
C-H: O=C1O[C](Cl)CC1O + hydrogen atom ([H]); 98.1
C-H: O=C1OC(Cl)[CH]C1O + hydrogen atom ([H]); 101.5
C-H: O=C1OC(Cl)C[C]1O + hydrogen atom ([H]); 85.2
O-H: [O]C1CC(Cl)OC1=O + hydrogen atom ([H]); 109.4

O=C1OC(F)CC1CO

C-F: O=C1O[CH]CC1CO + fluorine atom ([F]); 118.0
C-C: O=C1[CH]CC(F)O1 + [CH2]O; 84.1
C-O: [CH2]C1CC(F)OC1=O + hydroxyl radical ([OH]); 96.6
C-H: O=C1O[C](F)CC1CO + hydrogen atom ([H]); 102.4
C-H: O=C1OC(F)[CH]C1CO + hydrogen atom ([H]); 101.8
C-H: O=C1OC(F)C[C]1CO + hydrogen atom ([H]); 94.4
C-H: O=C1OC(F)CC1[CH]O + hydrogen atom ([H]); 94.9
O-H: [O]CC1CC(F)OC1=O + hydrogen atom ([H]); 107.1

O=C1OC(F)CC1F

C-F: O=C1O[CH]CC1F + fluorine atom ([F]); 117.3
C-F: O=C1[CH]CC(F)O1 + fluorine atom ([F]); 102.9
C-H: O=C1O[C](F)CC1F + hydrogen atom ([H]); 102.2
C-H: O=C1OC(F)[CH]C1F + hydrogen atom ([H]); 102.8
C-H: O=C1OC(F)C[C]1F + hydrogen atom ([H]); 93.8

O=C1OC(O)CC1CO

C-O: O=C1O[CH]CC1CO + hydroxyl radical ([OH]); 101.2
C-C: O=C1[CH]CC(O)O1 + [CH2]O; 84.0
C-O: [CH2]C1CC(O)OC1=O + hydroxyl radical ([OH]); 96.5
C-H: O=C1O[C](O)CC1CO + hydrogen atom ([H]); 98.0
O-H: [O]C1CC(CO)C(=O)O1 + hydrogen atom ([H]); 107.6
C-H: O=C1OC(O)[CH]C1CO + hydrogen atom ([H]); 100.4
C-H: O=C1OC(O)C[C]1CO + hydrogen atom ([H]); 93.8
C-H: O=C1OC(O)CC1[CH]O + hydrogen atom ([H]); 96.0
O-H: [O]CC1CC(O)OC1=O + hydrogen atom ([H]); 107.0

O=C1OC(O)CC1F

C-O: O=C1O[CH]CC1F + hydroxyl radical ([OH]); 101.2
C-F: O=C1[CH]CC(O)O1 + fluorine atom ([F]); 103.4
C-H: O=C1O[C](O)CC1F + hydrogen atom ([H]); 98.1
O-H: [O]C1CC(F)C(=O)O1 + hydrogen atom ([H]); 107.8
C-H: O=C1OC(O)[CH]C1F + hydrogen atom ([H]); 102.8
C-H: O=C1OC(O)C[C]1F + hydrogen atom ([H]); 93.6

O=C1OC(S)CC1Br

C-S: O=C1O[CH]CC1Br + sulfanyl radical ([SH]); 73.2
C-Br: O=C1[CH]CC(S)O1 + bromine atom ([Br]); 61.9
C-H: O=C1O[C](S)CC1Br + hydrogen atom ([H]); 94.5
S-H: O=C1OC([S])CC1Br + hydrogen atom ([H]); 87.9
C-H: O=C1OC(S)[CH]C1Br + hydrogen atom ([H]); 95.8
C-H: O=C1OC(S)C[C]1Br + hydrogen atom ([H]); 92.9